## Computed bonds broken and formed (gas phase, 298.15 K, bond dissociation enthalpies in kcal/mol, machine-learned potential, ±0.5 kcal/mol)

O=C(O)c1ccncc1Cl + ClCl (chlorine) -> Clc1ccncc1Cl + O=C(O)Cl: ΔH -20.7 kcal/mol
  broken: C-C in O=C(O)c1ccncc1Cl 101.6, Cl-Cl in ClCl (chlorine) 57.8
  formed: C-Cl in Clc1ccncc1Cl 96.0, C-Cl in O=C(O)Cl 84.1